Bonds broken and formed (calculated, gas phase, 298.15 K, bond dissociation enthalpies in kJ/mol, ±2 kJ/mol)

O=CC=NOC(=O)COc1ccccc1 + Cl -> O=C(Cl)COc1ccccc1 + O=CC=NO; broken C-O in O=CC=NOC(=O)COc1ccccc1 289.3, Cl-H in Cl 431.1; formed C-Cl in O=C(Cl)COc1ccccc1 351.2, O-H in O=CC=NO 347.4; ΔH 720.4 - 698.6 = 21.8 kJ/mol

NC(=O)c1ccc(C(F)(F)F)[nH]1 + [H][H] -> N + O=Cc1ccc(C(F)(F)F)[nH]1; broken N-C in NC(=O)c1ccc(C(F)(F)F)[nH]1 421.0, H-H in [H][H] 435.4; formed N-H in N 448.6, C-H in O=Cc1ccc(C(F)(F)F)[nH]1 387.1; ΔH 856.4 - 835.7 = 20.7 kJ/mol

CCc1cc(S(C)(=O)=O)on1 + ClCl -> CCCl + CS(=O)(=O)c1cc(Cl)no1; broken C-C in CCc1cc(S(C)(=O)=O)on1 460.0, Cl-Cl in ClCl 242.0; formed C-Cl in CCCl 354.2, C-Cl in CS(=O)(=O)c1cc(Cl)no1 400.9; ΔH 702.0 - 755.1 = -53.1 kJ/mol